# Geometry (computed, gas phase, Å, at the energy minimum)

25
C9H10N4O2
N 3.0451 1.8512 -1.3546
O 1.3987 0.4672 -0.4019
C 1.8691 1.8118 -0.5607
C 0.0166 -1.0927 0.7161
O -1.3901 0.5840 -1.3168
H -1.4948 -2.9039 2.9320
C -1.7636 2.0094 0.3122
H -0.7735 -4.6914 1.3376
N 0.1534 -3.3752 0.0449
H 0.4863 0.8485 1.4226
N -2.7677 2.1954 -0.6335
H 2.8645 1.5060 -2.2860
H -1.7205 2.5845 1.2192
N -0.6702 -1.3727 1.8220
C 0.4309 -2.0886 -0.1667
H -3.0130 1.1510 -2.4708
H 1.0910 2.4135 -1.0333
C -0.9418 -2.6602 2.0349
H 3.7765 1.2878 -0.9454
H 0.9942 -1.8352 -1.0521
C -0.9304 1.0318 -0.1066
C -2.4878 1.3360 -1.5513
C -0.5373 -3.6525 1.1513
C 0.2834 0.3713 0.4569
H 2.0809 2.2228 0.4303
SMILES: NCO[C@H](c1cnccn1)c1cnco1

17
C5H11B
H -0.3809 -1.2513 1.3172
C 2.6686 0.3128 -1.1943
C -1.7539 -1.0656 -0.3290
H -0.3770 1.2191 1.9006
H -0.9996 -1.0369 -1.1163
C 1.5722 -0.0034 -0.4839
H 0.9504 2.2333 -0.1873
H -2.1258 -2.0873 -0.2583
C -0.6516 0.8473 0.9009
H 2.9092 1.3481 -1.4023
H 1.3789 -1.0575 -0.3075
H -1.9559 -0.6439 1.7640
H -2.5814 -0.4288 -0.6444
H -1.4494 1.5280 0.5855
H 3.3469 -0.4350 -1.5860
C -1.1820 -0.5814 0.9967
B 0.6313 1.1023 0.0445
SMILES: C=CBCCC

26
C8H13O4P
H -2.7111 3.5504 -1.1588
O -0.3044 1.2455 -0.7421
C 0.1353 1.3211 0.5285
O -4.2893 1.2941 -0.6799
H -2.3959 2.5725 0.2615
H 2.9014 -3.1456 2.5787
H -0.2942 3.3036 -0.9339
C 0.6943 0.0484 1.0230
H 3.2269 -2.2969 -0.5156
H 0.2815 -1.0624 -0.6889
P 1.2439 -2.7076 0.8886
C -0.8786 2.4502 -1.2669
C 0.7073 -1.0855 0.3094
H -4.8031 0.6267 -1.1520
H 1.9617 -3.1978 -1.3776
H -0.8180 2.3397 -2.3448
O 0.0779 2.3278 1.1956
H 1.7820 -1.9024 3.1193
H 2.9649 -4.0242 -0.1888
H 1.0822 0.1089 2.0304
O -2.9722 0.9411 -2.4561
C -2.3170 2.5886 -0.8229
C 2.3616 -2.2524 2.2666
C -3.1895 1.5196 -1.4246
C 2.4751 -3.0804 -0.4243
H 3.0774 -1.4830 1.9755
SMILES: CP(C)/C=C/C(=O)OCCC(=O)O